# Acidities, calculated (gas phase, 298.15 K, from a machine-learned potential, ±2 kJ/mol)

## O=C(O)C(O)COP(=O)(O)O

ion formed	atom	deprotonation enthalpy (kJ/mol)
O=C(O)C(O)COP(=O)([O-])O	O	1302
O=C([O-])C(O)COP(=O)(O)O	O	1325

## O=C(O)CC(CO)OP(=O)(O)O

ion formed	atom	deprotonation enthalpy (kJ/mol)
O=C(O)CC(CO)OP(=O)([O-])O	O	1304

## O=CC(CO)OP(=O)(O)O

ion formed	atom	deprotonation enthalpy (kJ/mol)
O=CC(CO)OP(=O)([O-])O	O	1348